Calculated conformers (isolated molecules, atoms numbered as in the SMILES, hydrogens last, ±0.4 kJ/mol)

CC(C)(C)N(CC(=O)[C@@]1(C#N)C[C@H](Br)C[C@@H](CC=O)N1)C(F)(F)F:

conformer: shape | ΔE (kJ/mol)
1: C1-C2-N5-C6 176°; C2-N5-C6-C7 -105°; N5-C6-C7-O8 -13°; C6-C7-C9-C10 47°; C15-C16-C17-C18 178°; C7 on C9 equatorial; C10 on C9 axial; Br14 on C13 axial; C17 on C16 equatorial; hydrogen bond N20-H···O19 2.07 Å | 0.00
2: C1-C2-N5-C6 -60°; C2-N5-C6-C7 117°; N5-C6-C7-O8 -10°; C6-C7-C9-C10 146°; C15-C16-C17-C18 180°; C7 on C9 equatorial; C10 on C9 axial; Br14 on C13 axial; C17 on C16 equatorial; hydrogen bond N20-H···O19 2.11 Å | 1.62
3: C1-C2-N5-C6 82°; C2-N5-C6-C7 85°; N5-C6-C7-O8 -134°; C6-C7-C9-C10 57°; C15-C16-C17-C18 -67°; C7 on C9 equatorial; C10 on C9 axial; Br14 on C13 axial; C17 on C16 equatorial; hydrogen bond N20-H···N5 2.15 Å | 5.10

N#CN(N)c1nc(C(F)(F)F)n[nH]1:

1: C2-N3-N4-H14 126°; C2-N3-C5-N6 179°; N6-C7-C8-F9 61° | 0.00
2: C2-N3-N4-H14 56°; C2-N3-C5-N6 5°; N6-C7-C8-F9 63° | 3.07

S[C@@H]1O[C@@H]1C1CC1:

1: H8-S1-C2-O3 64°; O3-C4-C5-C6 60° | 0.00
2: H8-S1-C2-O3 76°; O3-C4-C5-C6 -180° | 4.54
3: H8-S1-C2-O3 -89°; O3-C4-C5-C6 -43° | 13.27

S[C@@H]1O[C@H]1C1CC1:

1: H8-S1-C2-O3 52°; O3-C4-C5-C6 -45° | 0.00
2: H8-S1-C2-O3 53°; O3-C4-C5-C6 -101° | 2.97
3: H8-S1-C2-O3 174°; O3-C4-C5-C6 24° | 4.92
4: H8-S1-C2-O3 171°; O3-C4-C5-C6 -168° | 7.35
5: H8-S1-C2-O3 -158°; O3-C4-C5-C6 132° | 11.54

O=C(C[SiH3])OCc1ccccc1:

1: O1-C2-C3-Si4 -89°; O1-C2-O5-C6 5°; C2-O5-C6-C7 85°; O5-C6-C7-C8 84° | 0.00
2: O1-C2-C3-Si4 78°; O1-C2-O5-C6 0°; C2-O5-C6-C7 85°; O5-C6-C7-C8 -97° | 1.95
3: O1-C2-C3-Si4 89°; O1-C2-O5-C6 -1°; C2-O5-C6-C7 -176°; O5-C6-C7-C8 70° | 4.00
4: O1-C2-C3-Si4 -81°; O1-C2-O5-C6 0°; C2-O5-C6-C7 -174°; O5-C6-C7-C8 87° | 4.40
5: O1-C2-C3-Si4 25°; O1-C2-O5-C6 -2°; C2-O5-C6-C7 -87°; O5-C6-C7-C8 96° | 5.22

C#Cn1cnc(B(O)O)c1CC[Si@@](C)(CNC)CS(C)(=O)=O:

1: N5-C6-B7-O8 -1°; C6-B7-O8-H25 0°; C6-B7-O9-H26 179°; C6-C10-C11-C12 63°; C10-C11-C12-Si13 62° | 0.00
2: N5-C6-B7-O8 -180°; C6-B7-O8-H25 179°; C6-B7-O9-H26 0°; C6-C10-C11-C12 -102°; C10-C11-C12-Si13 -177° | 6.97
3: N5-C6-B7-O8 -178°; C6-B7-O8-H25 179°; C6-B7-O9-H26 0°; C6-C10-C11-C12 61°; C10-C11-C12-Si13 68° | 7.70
4: N5-C6-B7-O8 127°; C6-B7-O8-H25 -8°; C6-B7-O9-H26 -10°; C6-C10-C11-C12 -106°; C10-C11-C12-Si13 57°; hydrogen bond O9-H···O21 1.89 Å; hydrogen bond N16-H···O22 2.17 Å | 10.56
5: N5-C6-B7-O8 -5°; C6-B7-O8-H25 0°; C6-B7-O9-H26 -2°; C6-C10-C11-C12 95°; C10-C11-C12-Si13 -165°; hydrogen bond N16-H···O21 2.14 Å | 13.05